# Conformers (computed, isolated molecules, atoms numbered as in the SMILES, hydrogens last, ±0.1 kcal/mol)

## CC(C)(C)c1cccc(/N=N/c2ccccc2O)c1

| conformer | shape | relative energy (kcal/mol) |
| --- | --- | --- |
| 1 | C1-C2-C5-C6 -2°; C8-C9-N10-N11 2°; N10-N11-C12-C13 -179°; C16-C17-O18-H36 180°; hydrogen bond O18-H···N10 1.74 Å | 0.00 |
| 2 | C1-C2-C5-C6 179°; C8-C9-N10-N11 4°; N10-N11-C12-C13 -180°; C16-C17-O18-H36 -180°; hydrogen bond O18-H···N10 1.73 Å | 0.04 |
| 3 | C1-C2-C5-C6 2°; C8-C9-N10-N11 176°; N10-N11-C12-C13 180°; C16-C17-O18-H36 -180°; hydrogen bond O18-H···N10 1.74 Å | 0.05 |
| 4 | C1-C2-C5-C6 179°; C8-C9-N10-N11 170°; N10-N11-C12-C13 -3°; C16-C17-O18-H36 180°; hydrogen bond O18-H···N11 2.10 Å | 3.00 |

## C#CC(=O)/C=C/[C@@H](O)c1ccc(OC)cc1

| conformer | shape | relative energy (kcal/mol) |
| --- | --- | --- |
| 1 | C2-C3-C5-C6 0°; C5-C6-C7-O8 -4°; C6-C7-O8-H21 169°; C6-C7-C9-C10 117°; C11-C12-O13-C14 0° | 0.00 |
| 2 | C2-C3-C5-C6 0°; C5-C6-C7-O8 -4°; C6-C7-O8-H21 170°; C6-C7-C9-C10 116°; C11-C12-O13-C14 179° | 0.07 |
| 3 | C2-C3-C5-C6 1°; C5-C6-C7-O8 123°; C6-C7-O8-H21 -56°; C6-C7-C9-C10 80°; C11-C12-O13-C14 180° | 1.05 |
| 4 | C2-C3-C5-C6 -179°; C5-C6-C7-O8 -4°; C6-C7-O8-H21 170°; C6-C7-C9-C10 113°; C11-C12-O13-C14 -1° | 1.14 |
| 5 | C2-C3-C5-C6 -178°; C5-C6-C7-O8 -3°; C6-C7-O8-H21 169°; C6-C7-C9-C10 -66°; C11-C12-O13-C14 0° | 1.25 |